Enthalpies of homolysis, calculated (gas phase, 298.15 K, some bonds left out, from a machine-learned potential, ±0.6 kcal/mol)

**OC(C=CC1CC1)C1CO1**

bond: radicals formed; enthalpy of homolysis (kcal/mol)
C-C: [CH]=CC(O)C1CO1 + [CH]1CC1; 112.2
C-H: OC([C]=CC1CC1)C1CO1 + hydrogen atom ([H]); 111.0
O-H: [O]C(C=CC1CC1)C1CO1 + hydrogen atom ([H]); 108.8
C-H: OC(C=[C]C1CC1)C1CO1 + hydrogen atom ([H]); 108.6
C-H: OC(C=CC1[CH]C1)C1CO1 + hydrogen atom ([H]); 108.5
C-H: OC(C=CC1CC1)C1[CH]O1 + hydrogen atom ([H]); 104.8
C-H: OC(C=CC1CC1)[C]1CO1 + hydrogen atom ([H]); 104.0
C-H: OC(C=C[C]1CC1)C1CO1 + hydrogen atom ([H]); 96.0
C-C: O[CH]C1CO1 + [CH]=CC1CC1; 95.4
C-O: hydroxyl radical ([OH]) + [CH](C=CC1CC1)C1CO1; 80.6
C-C: O[CH]C=CC1CC1 + [CH]1CO1; 80.4
C-H: O[C](C=CC1CC1)C1CO1 + hydrogen atom ([H]); 77.4

**CNC(B(O)O)c1c(F)cccc1C(O)NC#CN**

B-O: CNC([B]O)c1c(F)cccc1C(O)NC#CN + hydroxyl radical ([OH]); 152.4
C-F: CNC(B(O)O)c1[c]cccc1C(O)NC#CN + fluorine atom ([F]); 126.0
O-H: CNC(B([O])O)c1c(F)cccc1C(O)NC#CN + hydrogen atom ([H]); 115.9
C-H: CNC(B(O)O)c1c(F)[c]ccc1C(O)NC#CN + hydrogen atom ([H]); 115.0
C-H: CNC(B(O)O)c1c(F)c[c]cc1C(O)NC#CN + hydrogen atom ([H]); 113.1
C-H: CNC(B(O)O)c1c(C(O)NC#CN)[c]ccc1F + hydrogen atom ([H]); 113.1
C-N: CNC(B(O)O)c1c(F)cccc1C([NH])O + [C]#CN; 102.1
C-N: [C]#CNC(O)c1cccc(F)c1C(NC)B(O)O + amino radical ([NH2]); 100.9
C-C: CNC(B(O)O)c1[c]cccc1F + NC#CN[CH]O; 97.2
C-H: [CH2]NC(B(O)O)c1c(F)cccc1C(O)NC#CN + hydrogen atom ([H]); 94.2
N-H: C[N]C(B(O)O)c1c(F)cccc1C(O)NC#CN + hydrogen atom ([H]); 91.6
C-C: CN[CH]B(O)O + NC#CNC(O)c1[c]c(F)ccc1; 89.0
C-B: CN[CH]c1c(F)cccc1C(O)NC#CN + O[B]O; 84.4
C-H: CNC(B(O)O)c1c(F)cccc1[C](O)NC#CN + hydrogen atom ([H]); 84.3
C-O: CNC(B(O)O)c1c(F)cccc1[CH]NC#CN + hydroxyl radical ([OH]); 81.5
C-N: methyl radical ([CH3]) + [NH]C(B(O)O)c1c(F)cccc1C(O)NC#CN; 81.1
C-H: CN[C](B(O)O)c1c(F)cccc1C(O)NC#CN + hydrogen atom ([H]); 80.4
N-H: CNC(B(O)O)c1c(F)cccc1C(O)NC#C[NH] + hydrogen atom ([H]); 79.8
N-H: CNC(B(O)O)c1c(F)cccc1C(O)[N]C#CN + hydrogen atom ([H]); 79.2
C-N: C[NH] + NC#CNC(O)c1cccc(F)c1[CH]B(O)O; 69.1
C-N: CNC(B(O)O)c1c(F)cccc1[CH]O + [NH]C#CN; 52.2

**CC(=O)OC1CN(C(=O)O)CCO1**

C-O: CC(=O)OC1CN([C]=O)CCO1 + hydroxyl radical ([OH]); 108.8
O-H: CC(=O)OC1CN(C([O])=O)CCO1 + hydrogen atom ([H]); 108.5
C-H: CC(=O)O[C]1CN(C(=O)O)CCO1 + hydrogen atom ([H]); 100.4
C-H: CC(=O)OC1CN(C(=O)O)C[CH]O1 + hydrogen atom ([H]); 99.3
C-H: [CH2]C(=O)OC1CN(C(=O)O)CCO1 + hydrogen atom ([H]); 99.0
C-O: acetyl radical (C[C]=O) + [O]C1CN(C(=O)O)CCO1; 98.5
C-N: CC(=O)OC1C[N]CCO1 + O=[C]O; 97.9
C-H: CC(=O)OC1CN(C(=O)O)[CH]CO1 + hydrogen atom ([H]); 96.8
C-C: methyl radical ([CH3]) + O=[C]OC1CN(C(=O)O)CCO1; 94.7
C-H: CC(=O)OC1[CH]N(C(=O)O)CCO1 + hydrogen atom ([H]); 94.5
C-O: CC([O])=O + O=C(O)N1C[CH]OCC1; 92.0

**Cc1ccc(NC(=O)Nc2ccncc2)cc1**

C-H: Cc1[c]cc(NC(=O)Nc2ccncc2)cc1 + hydrogen atom ([H]); 112.7
C-H: Cc1ccc(NC(=O)Nc2[c]cncc2)cc1 + hydrogen atom ([H]); 112.4
C-H: Cc1c[c]c(NC(=O)Nc2ccncc2)cc1 + hydrogen atom ([H]); 111.6
C-H: Cc1ccc(NC(=O)Nc2c[c]ncc2)cc1 + hydrogen atom ([H]); 107.3
C-N: Cc1cc[c]cc1 + [NH]C(=O)Nc1ccncc1; 105.5
C-N: Cc1ccc(NC([NH])=O)cc1 + [c]1ccncc1; 104.8
C-C: methyl radical ([CH3]) + O=C(Nc1cc[c]cc1)Nc1ccncc1; 104.1
N-H: Cc1ccc(NC(=O)[N]c2ccncc2)cc1 + hydrogen atom ([H]); 95.6
N-H: Cc1ccc([N]C(=O)Nc2ccncc2)cc1 + hydrogen atom ([H]); 90.0
C-H: [CH2]c1ccc(NC(=O)Nc2ccncc2)cc1 + hydrogen atom ([H]); 89.3
C-N: Cc1ccc(N[C]=O)cc1 + [NH]c1ccncc1; 84.8
C-N: Cc1ccc([NH])cc1 + O=[C]Nc1ccncc1; 81.1